Computed geometry (isolated molecules, Å, at the energy minimum)

30
C11H15O2PS
H -0.3591 -1.5232 -2.1676
H -2.6523 -2.9595 2.6383
H 1.7784 1.6494 2.0589
C 1.9260 1.4531 -0.4569
H -4.4462 -1.5938 1.6025
H 2.6169 2.0342 -2.3736
C 2.5400 -0.8710 -2.7916
O 0.8079 1.7388 0.2452
S 3.3147 0.8713 0.1709
C 0.7912 1.4737 1.6452
H -1.6041 1.4995 0.7725
C -3.4364 -1.2147 1.6584
C -0.0144 -0.6011 -1.6993
C 1.6905 1.7179 -1.8987
C -3.1301 0.0391 1.1491
H -0.3365 -2.0708 2.7630
H 2.8595 -1.0593 -1.7668
P 1.0921 0.2450 -2.8918
H 3.3728 -0.4475 -3.3514
H 2.2621 -1.8149 -3.2611
H 0.4829 -0.8509 -0.7611
H 0.0433 2.1538 2.0472
H -0.8868 0.0139 -1.4861
C -0.8371 -0.2338 1.8015
H -3.9012 0.6390 0.6868
C -1.8301 0.5387 1.2094
C -1.1319 -1.4949 2.3126
C -2.4279 -1.9808 2.2385
O 0.4770 0.1504 1.9185
H 0.9389 2.4986 -2.0123

Structure: CP(C)CC(=S)OCOc1ccccc1

16
C6H7ClO2
O -2.2733 -0.6070 1.8093
H -0.2539 0.9947 1.0514
C -0.2777 0.0435 0.5302
C -1.0604 -1.0252 1.1679
H 0.3394 -1.0592 -1.1539
C 0.8838 1.1737 -2.7177
H -1.3742 -2.0304 3.1064
H 1.0432 1.9121 -0.7147
C -1.2039 -1.0761 2.6255
H -1.1487 -1.9515 0.6122
C 1.1733 0.9673 -1.2411
Cl 2.9393 0.6053 -1.1560
H -0.7193 -0.3161 3.2257
O 0.0147 0.5866 -3.3053
C 0.3746 -0.1177 -0.6206
H 1.5431 1.9000 -3.2193

Structure: O=C[C@H](Cl)/C=C/[C@H]1CO1

16
C6H7ClO2
H 1.4800 3.4489 0.8819
H 2.4188 1.1278 0.9862
C 0.5177 0.0873 0.7225
H 0.5553 -0.4525 1.6618
H -0.3325 0.2431 -1.1853
C -1.2075 -1.4779 -0.1117
H -0.1978 2.7449 0.5784
O 1.3580 1.9669 -0.6373
C -0.9135 -2.5222 -1.1703
H -1.1420 -1.9379 0.8697
Cl -2.9181 -0.9828 -0.3672
C 1.4161 1.2539 0.5931
H -1.1114 -2.2031 -2.2073
C 0.8765 2.6188 0.5389
C -0.3105 -0.2992 -0.2476
O -0.4890 -3.6158 -0.9057

Structure: O=C[C@H](Cl)/C=C/[C@@H]1CO1

16
C6H7ClO2
C -2.1652 0.3189 -1.0015
H -1.7655 -0.5230 -1.5522
C -1.2208 1.2859 -0.4242
H -1.5880 2.2934 -0.2629
C 0.7815 -0.9075 0.6186
H 1.7552 -2.1953 2.1331
H 0.6218 1.9825 -1.2963
C 1.8948 -1.2485 1.5878
O -1.8651 0.3104 0.3953
C 0.2341 1.1869 -0.6705
O 2.8617 -0.5522 1.7575
C 1.0969 0.2578 -0.2511
H 2.1304 0.3345 -0.5609
Cl 0.5500 -2.3980 -0.3810
H -3.1689 0.6372 -1.2489
H -0.1529 -0.7830 1.1571

Structure: O=C[C@H](Cl)/C=C\[C@H]1CO1

24
C8H11N3O2
N -1.8684 0.4211 1.1178
C 0.3992 -0.3181 -1.7085
H -2.2815 2.2758 0.1639
O 3.0831 0.6185 -2.5871
H -1.4928 0.6210 -1.5297
H -3.2261 0.8905 -0.4106
C 1.4368 -1.0388 0.3280
C 1.4714 -0.9103 -1.0536
H -1.5063 -0.4000 3.0121
H -2.6984 0.8853 2.9556
C -1.7439 0.5581 2.5538
H 0.3502 -0.7139 2.1247
C -2.7754 1.3460 0.4689
N 3.4916 -0.4898 -2.3155
C -0.7545 0.0042 0.4083
H -0.9739 1.2824 2.8446
H 3.1188 -2.1464 -1.3656
O 4.6168 -0.9233 -2.5007
H -3.5776 1.5883 1.1597
H 2.2748 -1.4829 0.8497
C 0.3395 -0.5970 1.0531
C -0.6873 0.1496 -0.9903
N 2.5773 -1.4117 -1.7964
H 0.4265 -0.2084 -2.7823

Structure: CN(C)c1ccc(N[N+](=O)[O-])cc1

43
C16H21N3O3
H -0.2017 -0.0457 1.0561
H 1.9996 0.8859 -0.0731
C 0.1542 1.0789 2.7566
C -0.3801 3.2786 0.4413
C 0.3612 -3.0387 -1.8652
H -2.1349 -3.5983 -1.3665
C 0.4374 -2.2754 0.4096
C -0.9098 1.5463 -0.8801
O -0.1275 2.1282 4.6798
H -1.8185 -4.0422 0.3118
C 0.3216 0.8872 1.2799
H 3.3837 -0.8294 1.1773
C 2.2953 -0.7927 1.2367
H -1.6458 -0.9471 -2.9576
C 1.6916 -1.7095 0.2086
N -0.9862 3.7484 -0.6769
H -0.1704 -3.5131 -2.6803
H -2.6475 0.4787 -2.6653
C -0.2588 -2.8950 -0.6296
C 1.6521 -2.5488 -2.0623
C -1.3186 2.6921 -1.5107
H -0.0552 -2.1710 1.3688
C 2.3002 -1.8664 -1.0417
H 2.4226 1.3558 1.5611
H 0.0442 3.6758 2.2109
H -1.2202 4.7123 -0.8143
N -1.0705 0.2142 -1.3288
H -0.3517 3.0231 4.9454
H -1.8116 2.8543 -2.4503
H -1.0530 0.6628 -3.4163
H 2.0159 -1.1113 2.2430
H 3.2782 -1.4359 -1.2159
O 0.0192 4.1697 1.3688
H 0.2718 0.2174 3.4113
O -2.4359 -2.1372 0.0845
H -2.1175 -1.3313 -0.3555
C -1.7089 -3.2434 -0.4225
N -0.0667 2.2155 3.2825
H -0.1880 -0.2833 -1.2815
C 1.8270 0.6505 0.9783
C -0.3055 1.9052 0.3748
C -1.6256 0.1019 -2.6698
H 2.1338 -2.6671 -3.0228

Structure: CNc1c[nH]c(O)c1[C@H](/C=N/O)CCc1cccc(CO)c1